# Computed effects of one substituent (isolated molecules, 298.15 K, ±0.02 eV)

## Bond dissociation enthalpy

substituent,molecule,product,bond dissociation enthalpy (eV)
methylsulfonyl,CC(C)CNS(=O)(=O)c1cccc(S(C)(=O)=O)c1,CC(C)CN[S](=O)=O + CS(=O)(=O)c1c[c]ccc1,3.663
chloro,CC(C)CNS(=O)(=O)c1cccc(Cl)c1,CC(C)CN[S](=O)=O + Clc1c[c]ccc1,3.632
dimethylamino,CC(C)CNS(=O)(=O)c1cccc(N(C)C)c1,CC(C)CN[S](=O)=O + CN(C)c1c[c]ccc1,3.708
ethynyl,C#Cc1cccc(S(=O)(=O)NCC(C)C)c1,C#Cc1c[c]ccc1 + CC(C)CN[S](=O)=O,3.657
methoxy,COc1cccc(S(=O)(=O)NCC(C)C)c1,COc1c[c]ccc1 + CC(C)CN[S](=O)=O,3.684
H,CC(C)CNS(=O)(=O)c1ccccc1,CC(C)CN[S](=O)=O + [c]1ccccc1,3.662
nitro,CC(C)CNS(=O)(=O)c1cccc([N+](=O)[O-])c1,CC(C)CN[S](=O)=O + O=[N+]([O-])c1c[c]ccc1,3.623
carbamoyl,CC(C)CNS(=O)(=O)c1cccc(C(N)=O)c1,CC(C)CN[S](=O)=O + NC(=O)c1c[c]ccc1,3.687
carboxy,CC(C)CNS(=O)(=O)c1cccc(C(=O)O)c1,CC(C)CN[S](=O)=O + O=C(O)c1c[c]ccc1,3.651
bromo,CC(C)CNS(=O)(=O)c1cccc(Br)c1,CC(C)CN[S](=O)=O + Brc1c[c]ccc1,3.640
vinyl,C=Cc1cccc(S(=O)(=O)NCC(C)C)c1,C=Cc1c[c]ccc1 + CC(C)CN[S](=O)=O,3.678
hydroxy,CC(C)CNS(=O)(=O)c1cccc(O)c1,CC(C)CN[S](=O)=O + Oc1c[c]ccc1,3.674
fluoro,CC(C)CNS(=O)(=O)c1cccc(F)c1,CC(C)CN[S](=O)=O + Fc1c[c]ccc1,3.635
ethyl,CCc1cccc(S(=O)(=O)NCC(C)C)c1,CCc1c[c]ccc1 + CC(C)CN[S](=O)=O,3.680
trifluoromethyl,CC(C)CNS(=O)(=O)c1cccc(C(F)(F)F)c1,CC(C)CN[S](=O)=O + FC(F)(F)c1c[c]ccc1,3.644
methyl,Cc1cccc(S(=O)(=O)NCC(C)C)c1,Cc1c[c]ccc1 + CC(C)CN[S](=O)=O,3.679
acetyl,CC(=O)c1cccc(S(=O)(=O)NCC(C)C)c1,CC(=O)c1c[c]ccc1 + CC(C)CN[S](=O)=O,3.664
acetamido,CC(=O)Nc1cccc(S(=O)(=O)NCC(C)C)c1,CC(=O)Nc1c[c]ccc1 + CC(C)CN[S](=O)=O,3.684
cyano,CC(C)CNS(=O)(=O)c1cccc(C#N)c1,CC(C)CN[S](=O)=O + N#Cc1c[c]ccc1,3.626
acetoxy,CC(=O)Oc1cccc(S(=O)(=O)NCC(C)C)c1,CC(=O)Oc1c[c]ccc1 + CC(C)CN[S](=O)=O,3.712

substituent,molecule,product,bond dissociation enthalpy (eV)
fluoro,C[Si](C)(C)CN(C=O)CF,C[Si](C)(C)[CH]N(C=O)CF + [H],3.918
trifluoromethyl,C[Si](C)(C)CN(C=O)CC(F)(F)F,C[Si](C)(C)[CH]N(C=O)CC(F)(F)F + [H],3.869
H,CN(C=O)C[Si](C)(C)C,CN([CH][Si](C)(C)C)C=O + [H],3.861
methoxy,COCN(C=O)C[Si](C)(C)C,COCN([CH][Si](C)(C)C)C=O + [H],3.844
2-oxopropyl,CC(=O)CCN(C=O)C[Si](C)(C)C,CC(=O)CCN([CH][Si](C)(C)C)C=O + [H],3.876
4-methoxyphenyl,COc1ccc(CN(C=O)C[Si](C)(C)C)cc1,COc1ccc(CN([CH][Si](C)(C)C)C=O)cc1 + [H],3.845

## Proton affinity

substituent,molecule,product,proton affinity (eV)
H,COC(=O)CC(=O)OC(C)=O,COC(=O)CC(=[OH+])OC(C)=O,8.925
formyl,COC(=O)CC(=O)OC(=O)CC=O,COC(=O)CC(=[OH+])OC(=O)CC=O,8.983
ethyl,CCCC(=O)OC(=O)CC(=O)OC,CCCC(=O)OC(=[OH+])CC(=O)OC,9.009
methoxy,COCC(=O)OC(=O)CC(=O)OC,COCC(=O)OC(=[OH+])CC(=O)OC,8.960
4-aminophenyl,COC(=O)CC(=O)OC(=O)Cc1ccc(N)cc1,COC(=O)CC(=[OH+])OC(=O)Cc1ccc(N)cc1,8.893
methylthio,COC(=O)CC(=O)OC(=O)CSC,COC(=O)CC(=[OH+])OC(=O)CSC,9.056